## Geometry, calculated (isolated molecules, Å, at the energy minimum)

30
C12H16O2
C 1.27 3.94 -0.71
C 1.45 1.48 -0.26
H -3.78 0.07 0.71
C -0.20 -0.88 1.81
O 0.11 -1.68 -1.70
C 0.57 -0.89 -0.62
H -2.02 -0.29 -0.98
H 1.65 0.27 -2.04
C -1.79 -0.39 0.07
H 2.38 -1.51 -0.70
H 0.02 0.85 -1.75
H -0.54 -3.49 -2.27
H 0.48 4.04 0.02
H -0.95 -0.79 3.81
H 2.32 1.06 0.26
H 0.51 -3.52 -0.83
C -0.30 -2.99 -1.34
C -1.19 -0.68 2.76
H 0.70 1.69 0.50
H 0.81 -1.14 2.10
C -0.49 -0.73 0.46
H -1.18 -2.97 -0.69
H 1.58 4.83 -1.23
C -2.48 -0.33 2.38
C 1.84 2.76 -0.94
C 0.92 0.46 -1.25
H -3.24 -0.18 3.12
H 2.63 2.69 -1.68
C -2.78 -0.19 1.02
O 1.70 -1.48 -0.03
SMILES: C=CCC[C@](O)(OC)c1ccccc1